Conformers, computed (gas phase, atoms numbered as in the SMILES, hydrogens last, ±0.4 kJ/mol):

NC(=O)C1=C[C@H](C2CCC2)C1:

conformer: shape | energy above the lowest (kJ/mol)
- 1: H12-N1-C2-O3 -178°; N1-C2-C4-C5 -180°; C5-C6-C7-C8 78° | 0.0
- 2: H12-N1-C2-O3 180°; N1-C2-C4-C5 -178°; C5-C6-C7-C8 61° | 0.2
- 3: H12-N1-C2-O3 2°; N1-C2-C4-C5 -180°; C5-C6-C7-C8 -160° | 1.1
- 4: H12-N1-C2-O3 0°; N1-C2-C4-C5 -179°; C5-C6-C7-C8 -179° | 1.9
- 5: H12-N1-C2-O3 4°; N1-C2-C4-C5 3°; C5-C6-C7-C8 59° | 2.4

NC(=O)C1=C[C@H](S)C1:

- 1: H9-N1-C2-O3 177°; N1-C2-C4-C5 -179°; C5-C6-S7-H13 -45° | 0.0
- 2: H9-N1-C2-O3 -10°; N1-C2-C4-C5 7°; C5-C6-S7-H13 76° | 2.6
- 3: H9-N1-C2-O3 173°; N1-C2-C4-C5 178°; C5-C6-S7-H13 72° | 3.4

NC(=O)[C@H]1C=C([C@H]2CO2)C1:

- 1: H11-N1-C2-O3 5°; N1-C2-C4-C5 102°; C5-C6-C7-C8 152° | 0.0
- 2: H11-N1-C2-O3 4°; N1-C2-C4-C5 -19°; C5-C6-C7-C8 -62° | 0.8
- 3: H11-N1-C2-O3 10°; N1-C2-C4-C5 -28°; C5-C6-C7-C8 20° | 4.3